Isomers, calculated (gas phase, 298.15 K)

C15H20OSi (±0.3 kcal/mol)

{"isomer": "C[Si](C)(C)[C@@H]1C=C[C@H](Oc2ccccc2)C=C1", "enthalpy_above_the_lowest_of_these_kcal_per_mol": 0.0}
{"isomer": "C[Si](C)(C)[C@@H]1C=C[C@@H](Oc2ccccc2)C=C1", "enthalpy_above_the_lowest_of_these_kcal_per_mol": 0.1}

C3H9BO5Si (±0.5 kcal/mol)

{"isomer": "CC(=O)O[SiH2]OCB(O)O", "enthalpy_above_the_lowest_of_these_kcal_per_mol": 0.0}
{"isomer": "COC(=O)[SiH2]OCB(O)O", "enthalpy_above_the_lowest_of_these_kcal_per_mol": 43.7}

C16H19NO (±0.8 kcal/mol)

{"isomer": "NC[C@H](CCc1ccccc1)Oc1ccccc1", "enthalpy_above_the_lowest_of_these_kcal_per_mol": 18.2}
{"isomer": "C=CO[C@H](/C=C/c1ccc(C#N)cc1)C(C)(C)C", "enthalpy_above_the_lowest_of_these_kcal_per_mol": 43.0}
{"isomer": "COc1ccc(CCCc2ccc(N)cc2)cc1", "enthalpy_above_the_lowest_of_these_kcal_per_mol": 16.5}
{"isomer": "C=C[C@H](O/C=C/C(C)(C)C)c1ccc(C#N)cc1", "enthalpy_above_the_lowest_of_these_kcal_per_mol": 48.0}
{"isomer": "Cc1ccc(C[C@](N)(O)c2ccc(C)cc2)cc1", "enthalpy_above_the_lowest_of_these_kcal_per_mol": 0.0}

C7H8O2S (±0.5 kcal/mol)

{"isomer": "O=CC[C@H](O)c1cccs1", "enthalpy_above_the_lowest_of_these_kcal_per_mol": 9.0}
{"isomer": "C#CCC1=CCCS1(=O)=O", "enthalpy_above_the_lowest_of_these_kcal_per_mol": 54.6}
{"isomer": "O=COCCc1cccs1", "enthalpy_above_the_lowest_of_these_kcal_per_mol": 0.0}
{"isomer": "SCO/C=C\\c1ccco1", "enthalpy_above_the_lowest_of_these_kcal_per_mol": 33.6}
{"isomer": "OCc1ccc([C@H]2CO2)s1", "enthalpy_above_the_lowest_of_these_kcal_per_mol": 35.0}
{"isomer": "CC#CC1=CCCS1(=O)=O", "enthalpy_above_the_lowest_of_these_kcal_per_mol": 50.7}
{"isomer": "C#C/C=C/C(=C)S(C)(=O)=O", "enthalpy_above_the_lowest_of_these_kcal_per_mol": 67.8}
{"isomer": "CC#C[C@H](O)/C=C/C(=O)S", "enthalpy_above_the_lowest_of_these_kcal_per_mol": 48.6}